**Calculated conformers (gas phase, atoms numbered as in the SMILES, hydrogens last, from a machine-learned potential, ±0.1 kcal/mol)**

**O=C(CN[N+](=O)[O-])OCC(F)(F)F**

conformer	shape	relative energy (kcal/mol)
1	O1-C2-C3-N4 -14°; C2-C3-N4-N5 -63°; C3-N4-N5-O6 159°; O1-C2-O8-C9 -3°; C2-O8-C9-C10 -102°	0.00
2	O1-C2-C3-N4 -15°; C2-C3-N4-N5 -62°; C3-N4-N5-O6 159°; O1-C2-O8-C9 0°; C2-O8-C9-C10 -178°	0.19
3	O1-C2-C3-N4 13°; C2-C3-N4-N5 -156°; C3-N4-N5-O6 -23°; O1-C2-O8-C9 4°; C2-O8-C9-C10 100°	1.25
4	O1-C2-C3-N4 -14°; C2-C3-N4-N5 155°; C3-N4-N5-O6 23°; O1-C2-O8-C9 -1°; C2-O8-C9-C10 -176°	1.29

**C[S@](=O)C[C@H](CC=O)Cc1ccccc1**

conformer	shape	relative energy (kcal/mol)
1	C1-S2-C4-C5 77°; S2-C4-C5-C6 -153°; C4-C5-C6-C7 69°; C5-C6-C7-O8 1°; C4-C5-C9-C10 -167°	0.00
2	C1-S2-C4-C5 170°; S2-C4-C5-C6 -165°; C4-C5-C6-C7 -63°; C5-C6-C7-O8 4°; C4-C5-C9-C10 -179°	0.09
3	C1-S2-C4-C5 -179°; S2-C4-C5-C6 -66°; C4-C5-C6-C7 -61°; C5-C6-C7-O8 -4°; C4-C5-C9-C10 179°	0.21
4	C1-S2-C4-C5 -179°; S2-C4-C5-C6 -57°; C4-C5-C6-C7 86°; C5-C6-C7-O8 26°; C4-C5-C9-C10 -58°	0.56
5	C1-S2-C4-C5 -180°; S2-C4-C5-C6 -55°; C4-C5-C6-C7 85°; C5-C6-C7-O8 21°; C4-C5-C9-C10 -175°	1.05

**C[S@](=O)C[C@@H](CC=O)Cc1ccccc1**

conformer	shape	relative energy (kcal/mol)
1	C1-S2-C4-C5 -179°; S2-C4-C5-C6 -66°; C4-C5-C6-C7 -65°; C5-C6-C7-O8 -7°; C4-C5-C9-C10 55°	0.00
2	C1-S2-C4-C5 180°; S2-C4-C5-C6 -66°; C4-C5-C6-C7 -160°; C5-C6-C7-O8 5°; C4-C5-C9-C10 58°	0.32
3	C1-S2-C4-C5 62°; S2-C4-C5-C6 59°; C4-C5-C6-C7 -94°; C5-C6-C7-O8 -29°; C4-C5-C9-C10 178°	1.61
4	C1-S2-C4-C5 77°; S2-C4-C5-C6 90°; C4-C5-C6-C7 -166°; C5-C6-C7-O8 -114°; C4-C5-C9-C10 66°	1.69

**NCOCC[C@H]1CN[C@H](OC(F)(F)F)[C@H]1F**

conformer	shape	relative energy (kcal/mol)
1	H17-N1-C2-O3 60°; N1-C2-O3-C4 -180°; C2-O3-C4-C5 -178°; O3-C4-C5-C6 58°; C4-C5-C6-C7 58°	0.00
2	H17-N1-C2-O3 59°; N1-C2-O3-C4 180°; C2-O3-C4-C5 178°; O3-C4-C5-C6 60°; C4-C5-C6-C7 163°	0.08
3	H17-N1-C2-O3 60°; N1-C2-O3-C4 -180°; C2-O3-C4-C5 -178°; O3-C4-C5-C6 -66°; C4-C5-C6-C7 69°	0.42
4	H17-N1-C2-O3 68°; N1-C2-O3-C4 -72°; C2-O3-C4-C5 -179°; O3-C4-C5-C6 60°; C4-C5-C6-C7 164°	0.55
5	H17-N1-C2-O3 59°; N1-C2-O3-C4 178°; C2-O3-C4-C5 179°; O3-C4-C5-C6 -178°; C4-C5-C6-C7 176°	0.94

**NCOCC[C@H]1CN[C@H](OC(F)(F)F)[C@@H]1F**

conformer	shape	relative energy (kcal/mol)
1	H17-N1-C2-O3 -67°; N1-C2-O3-C4 69°; C2-O3-C4-C5 166°; O3-C4-C5-C6 -63°; C4-C5-C6-C7 179°	0.00
2	H17-N1-C2-O3 -54°; N1-C2-O3-C4 -69°; C2-O3-C4-C5 -162°; O3-C4-C5-C6 76°; C4-C5-C6-C7 -176°	0.12
3	H17-N1-C2-O3 -60°; N1-C2-O3-C4 -180°; C2-O3-C4-C5 -178°; O3-C4-C5-C6 -178°; C4-C5-C6-C7 69°	0.24
4	H17-N1-C2-O3 67°; N1-C2-O3-C4 -71°; C2-O3-C4-C5 -173°; O3-C4-C5-C6 -178°; C4-C5-C6-C7 180°	0.31
5	H17-N1-C2-O3 -62°; N1-C2-O3-C4 -175°; C2-O3-C4-C5 -80°; O3-C4-C5-C6 -176°; C4-C5-C6-C7 67°	1.49

**NCOCC[C@H]1CN[C@@H](OC(F)(F)F)[C@@H]1F**

conformer	shape	relative energy (kcal/mol)
1	H17-N1-C2-O3 -60°; N1-C2-O3-C4 180°; C2-O3-C4-C5 -179°; O3-C4-C5-C6 -65°; C4-C5-C6-C7 69°	0.00
2	H17-N1-C2-O3 -67°; N1-C2-O3-C4 73°; C2-O3-C4-C5 176°; O3-C4-C5-C6 61°; C4-C5-C6-C7 75°	0.69
3	H17-N1-C2-O3 60°; N1-C2-O3-C4 171°; C2-O3-C4-C5 -162°; O3-C4-C5-C6 70°; C4-C5-C6-C7 -179°	3.32
4	H17-N1-C2-O3 -55°; N1-C2-O3-C4 -73°; C2-O3-C4-C5 -179°; O3-C4-C5-C6 57°; C4-C5-C6-C7 62°	3.88
5	H17-N1-C2-O3 -60°; N1-C2-O3-C4 180°; C2-O3-C4-C5 -179°; O3-C4-C5-C6 -180°; C4-C5-C6-C7 67°	4.44